Conformers, calculated (isolated molecules, atoms numbered as in the SMILES, hydrogens last, from a machine-learned potential, ±0.004 eV):

CC#CC[C@](O)(OC)Oc1ccccc1:

conformer	shape	ΔE (eV)
1	C3-C4-C5-O6 51°; C4-C5-O6-H21 -43°; C4-C5-O7-C8 -179°; C4-C5-O9-C10 -60°; C5-O9-C10-C11 -74°	0.000
2	C3-C4-C5-O6 48°; C4-C5-O6-H21 -47°; C4-C5-O7-C8 -179°; C4-C5-O9-C10 -56°; C5-O9-C10-C11 -30°	0.010
3	C3-C4-C5-O6 -47°; C4-C5-O6-H21 39°; C4-C5-O7-C8 178°; C4-C5-O9-C10 -75°; C5-O9-C10-C11 107°	0.018
4	C3-C4-C5-O6 73°; C4-C5-O6-H21 -157°; C4-C5-O7-C8 -58°; C4-C5-O9-C10 -164°; C5-O9-C10-C11 143°	0.029
5	C3-C4-C5-O6 -164°; C4-C5-O6-H21 -162°; C4-C5-O7-C8 -65°; C4-C5-O9-C10 -46°; C5-O9-C10-C11 -41°	0.053

CC#CC[C@](O)(OC)c1ccc(OC)cc1:

conformer	shape	ΔE (eV)
1	C3-C4-C5-O6 51°; C4-C5-O6-H22 -46°; C4-C5-O7-C8 176°; C4-C5-C9-C10 -104°; C11-C12-O13-C14 0°	0.000
2	C3-C4-C5-O6 50°; C4-C5-O6-H22 -46°; C4-C5-O7-C8 176°; C4-C5-C9-C10 74°; C11-C12-O13-C14 0°	0.007
3	C3-C4-C5-O6 174°; C4-C5-O6-H22 173°; C4-C5-O7-C8 51°; C4-C5-C9-C10 -77°; C11-C12-O13-C14 179°	0.074
4	C3-C4-C5-O6 -60°; C4-C5-O6-H22 -47°; C4-C5-O7-C8 178°; C4-C5-C9-C10 73°; C11-C12-O13-C14 180°	0.074
5	C3-C4-C5-O6 174°; C4-C5-O6-H22 174°; C4-C5-O7-C8 51°; C4-C5-C9-C10 -80°; C11-C12-O13-C14 1°	0.077

CC[C@](O)(C[C@H]1CO1)OC:

conformer	shape	ΔE (eV)
1	C1-C2-C3-O4 -172°; C2-C3-O4-H16 -161°; C2-C3-C5-C6 -175°; C3-C5-C6-C7 -131°; C2-C3-O9-C10 -61°; hydrogen bond O4-H···O8 1.97 Å	0.000
2	C1-C2-C3-O4 67°; C2-C3-O4-H16 -162°; C2-C3-C5-C6 -173°; C3-C5-C6-C7 -132°; C2-C3-O9-C10 -60°; hydrogen bond O4-H···O8 1.98 Å	0.019
3	C1-C2-C3-O4 -32°; C2-C3-O4-H16 -161°; C2-C3-C5-C6 -173°; C3-C5-C6-C7 -132°; C2-C3-O9-C10 -59°; hydrogen bond O4-H···O8 1.99 Å	0.102
4	C1-C2-C3-O4 -62°; C2-C3-O4-H16 52°; C2-C3-C5-C6 56°; C3-C5-C6-C7 -153°; C2-C3-O9-C10 178°	0.108
5	C1-C2-C3-O4 177°; C2-C3-O4-H16 53°; C2-C3-C5-C6 52°; C3-C5-C6-C7 87°; C2-C3-O9-C10 178°	0.130

CC[C@](O)(CCCO)OC:

conformer	shape	ΔE (eV)
1	C1-C2-C3-O4 68°; C2-C3-O4-H16 -146°; C2-C3-C5-C6 -161°; C3-C5-C6-C7 -50°; C5-C6-C7-O8 -49°; hydrogen bond O4-H···O8 1.89 Å	0.000
2	C1-C2-C3-O4 -27°; C2-C3-O4-H16 -180°; C2-C3-C5-C6 160°; C3-C5-C6-C7 61°; C5-C6-C7-O8 -69°; hydrogen bond O4-H···O8 2.10 Å; hydrogen bond O8-H···O9 1.86 Å	0.026
3	C1-C2-C3-O4 52°; C2-C3-O4-H16 175°; C2-C3-C5-C6 160°; C3-C5-C6-C7 60°; C5-C6-C7-O8 -71°; hydrogen bond O4-H···O8 2.03 Å; hydrogen bond O8-H···O9 1.86 Å	0.032
4	C1-C2-C3-O4 -172°; C2-C3-O4-H16 32°; C2-C3-C5-C6 -169°; C3-C5-C6-C7 -55°; C5-C6-C7-O8 -52°; hydrogen bond O8-H···O4 2.07 Å	0.070
5	C1-C2-C3-O4 63°; C2-C3-O4-H16 35°; C2-C3-C5-C6 -51°; C3-C5-C6-C7 -58°; C5-C6-C7-O8 -49°; hydrogen bond O8-H···O9 2.04 Å	0.090

CC[C@](O)(CCN)OC:

conformer	shape	ΔE (eV)
1	C1-C2-C3-O4 -172°; C2-C3-O4-H15 -161°; C2-C3-C5-C6 -180°; C3-C5-C6-N7 -64°; C5-C6-N7-H20 -72°; hydrogen bond O4-H···N7 1.89 Å	0.000
2	C1-C2-C3-O4 66°; C2-C3-O4-H15 -162°; C2-C3-C5-C6 -176°; C3-C5-C6-N7 -64°; C5-C6-N7-H20 168°; hydrogen bond O4-H···N7 1.90 Å	0.021
3	C1-C2-C3-O4 68°; C2-C3-O4-H15 -163°; C2-C3-C5-C6 -165°; C3-C5-C6-N7 -45°; C5-C6-N7-H20 -149°; hydrogen bond O4-H···N7 1.96 Å	0.073
4	C1-C2-C3-O4 56°; C2-C3-O4-H15 -178°; C2-C3-C5-C6 148°; C3-C5-C6-N7 43°; C5-C6-N7-H20 49°; hydrogen bond O4-H···N7 1.94 Å	0.134
5	C1-C2-C3-O4 -60°; C2-C3-O4-H15 -164°; C2-C3-C5-C6 -176°; C3-C5-C6-N7 -64°; C5-C6-N7-H20 170°; hydrogen bond O4-H···N7 1.93 Å	0.150

CC[C@](O)(CP(C)C)OC:

conformer	shape	ΔE (eV)
1	C1-C2-C3-O4 66°; C2-C3-O4-H16 -172°; C2-C3-C5-P6 180°; C3-C5-P6-C7 -164°; C2-C3-O9-C10 -59°	0.000
2	C1-C2-C3-O4 -57°; C2-C3-O4-H16 55°; C2-C3-C5-P6 65°; C3-C5-P6-C7 88°; C2-C3-O9-C10 179°	0.091
3	C1-C2-C3-O4 -33°; C2-C3-O4-H16 -170°; C2-C3-C5-P6 179°; C3-C5-P6-C7 -164°; C2-C3-O9-C10 -59°	0.093
4	C1-C2-C3-O4 -178°; C2-C3-O4-H16 178°; C2-C3-C5-P6 159°; C3-C5-P6-C7 -106°; C2-C3-O9-C10 -57°	0.098
5	C1-C2-C3-O4 59°; C2-C3-O4-H16 -179°; C2-C3-C5-P6 -60°; C3-C5-P6-C7 97°; C2-C3-O9-C10 -53°	0.163